Bond dissociation enthalpy by substituent (calculated, isolated molecules, 298.15 K, from a machine-learned potential, ±1.9 kJ/mol):

| substituent | molecule | product | bond dissociation enthalpy (kJ/mol) |
| --- | --- | --- | --- |
| 4-nitrophenyl | O=[N+]([O-])c1ccc(CF)cc1 | O=[N+]([O-])c1ccc([CH]F)cc1 + [H] | 361.0 |
| formyl | O=CCF | O=C[CH]F + [H] | 375.0 |
| trimethylsilyl | C[Si](C)(C)CF | C[Si](C)(C)[CH]F + [H] | 396.1 |
| carbamoyl | NC(=O)CF | NC(=O)[CH]F + [H] | 398.8 |
| dimethylphosphino | CP(C)CF | CP(C)[CH]F + [H] | 405.5 |
| cyclopropyl | fluoromethylcyclopropane, FCC1CC1 | F[CH]C1CC1 + [H] | 409.6 |
| isopropyl | CC(C)CF | CC(C)[CH]F + [H] | 416.4 |
| amino | NCF | N[CH]F + [H] | 416.9 |
| benzyl | FCCc1ccccc1 | F[CH]Cc1ccccc1 + [H] | 417.8 |
| methoxymethyl | COCCF | COC[CH]F + [H] | 418.1 |
| aminomethyl | NCCF | NC[CH]F + [H] | 418.2 |
| 2-hydroxyethyl | OCCCF | OCC[CH]F + [H] | 418.3 |

| substituent | molecule | product | bond dissociation enthalpy (kJ/mol) |
| --- | --- | --- | --- |
| dihydroxyboryl | OCPCB(O)O | OC[P]CB(O)O + [H] | 333.2 |
| tert-butyl | CC(C)(C)CPCO | CC(C)(C)C[P]CO + [H] | 339.6 |
| dimethylphosphino | CP(C)CPCO | CP(C)C[P]CO + [H] | 339.7 |
| H | CPCO | C[P]CO + [H] | 341.5 |
| chloro | OCPCCl | OC[P]CCl + [H] | 341.8 |
| vinyl | C=CCPCO | C=CC[P]CO + [H] | 342.3 |
| aminomethyl | NCCPCO | NCC[P]CO + [H] | 342.4 |
| fluoromethyl | OCPCCF | OC[P]CCF + [H] | 343.0 |
| trifluoromethyl | OCPCC(F)(F)F | OC[P]CC(F)(F)F + [H] | 343.7 |
| methoxycarbonyl | COC(=O)CPCO | COC(=O)C[P]CO + [H] | 344.0 |